# Isomers, computed (gas phase, 298.15 K)

## C8H14O3 (±2 kJ/mol)

isomer,enthalpy above the lowest of these (kJ/mol)
C=C[C@H](O)CC(=O)CCOC,141
C=CC[C@H](O)CC(=O)COC,146
C=C(C)CC(=O)C[C@H](O)CO,84
CC[C@H](O)CC(=O)C[C@@H]1CO1,137
O=C(CCO)C[C@H](O)C1CC1,119
CCCC(=O)C[C@H](O)[C@H]1CO1,137
O=C(CC1CC1)C[C@H](O)CO,118
C=CCCC(=O)C[C@H](O)OC,110
CC[C@H](O)CC(=O)CC(C)=O,18
C=C[C@H](O)CC(=O)CCCO,99
C=CCC(=O)C[C@H](O)CCO,96
CC(C)(C)[C@H](O)/C=C/C(=O)O,0

## C15H15N (±1.1 kJ/mol)

isomer,enthalpy above the lowest of these (kJ/mol)
NCc1cccc(/C=C\c2ccccc2)c1,9
NCc1cccc(/C=C/c2ccccc2)c1,0

## C15H18O (±1.1 kJ/mol)

isomer,enthalpy above the lowest of these (kJ/mol)
C=CC/C=C\O[C@H](C=C)Cc1ccccc1,0
C=CC/C=C/O[C@H](C=C)Cc1ccccc1,1

## C12H13ClO3 (±1.1 kJ/mol)

isomer,enthalpy above the lowest of these (kJ/mol)
COCC(=O)/C=C\[C@H](O)c1ccc(Cl)cc1,0
COCC(=O)/C=C/[C@H](O)c1ccc(Cl)cc1,0

## C6H13N3O4S (±1 kJ/mol)

isomer,enthalpy above the lowest of these (kJ/mol)
NN[C@H]1CO[C@](CCO)([N+](=O)[O-])SC1,5
NN[C@H]1CO[C@@](CCO)([N+](=O)[O-])SC1,0

## C14H22N4OS3 (±1.3 kJ/mol)

isomer,enthalpy above the lowest of these (kJ/mol)
Cc1sc(C(N)=O)nc1CN[C@H]1CSC[C@H]2CCCS[C@H]2N1,5
Cc1sc(C(N)=O)nc1CN[C@H]1CSC[C@H]2CCCS[C@@H]2N1,11
Cc1sc(C(N)=O)nc1CN[C@H]1CSC[C@@H]2CCCS[C@H]2N1,0
Cc1sc(C(N)=O)nc1CN[C@H]1CSC[C@@H]2CCCS[C@@H]2N1,8

## C15H19F3N2O4 (±1.4 kJ/mol)

isomer,enthalpy above the lowest of these (kJ/mol)
C#C[C@H]1[C@H](C)[C@@H](NC(C)=O)C[C@H](C=C)C[C@@]1(OC(F)(F)F)[N+](=O)[O-],11
C#C[C@H]1[C@H](C)[C@@H](NC(C)=O)C[C@H](C=C)C[C@]1(OC(F)(F)F)[N+](=O)[O-],2
C#C[C@H]1[C@H](C)[C@H](NC(C)=O)C[C@H](C=C)C[C@]1(OC(F)(F)F)[N+](=O)[O-],5
C#C[C@H]1[C@H](C)[C@@H](NC(C)=O)C[C@@H](C=C)C[C@@]1(OC(F)(F)F)[N+](=O)[O-],0

## C9H14O (±0.8 kJ/mol)

isomer,enthalpy above the lowest of these (kJ/mol)
C=C[C@H]1CC[C@@H]1CC(C)=O,0
C=C[C@H]1CC[C@H]1CC(C)=O,3